# Geometry of O=C(O)c1c(OC/C=N/O)cccc1[N+](=O)[O-], C9H8N2O6 (calculated, gas phase, Å, at the energy minimum)

Rotational constants (GHz): 0.835, 0.288, 0.238

25
C9H8N2O6
O 0.5732 1.4104 2.7427
C 0.2220 1.8618 1.6894
O -0.5822 2.9242 1.5507
C 0.5498 1.2357 0.3643
C -0.3101 0.2303 -0.0957
O -1.3888 0.0088 0.6979
C -2.2755 -1.0495 0.3567
C -1.6776 -2.3882 0.6415
N -1.6646 -3.2511 -0.2940
O -1.1166 -4.4550 0.1418
C -0.0405 -0.4461 -1.2818
C 1.0932 -0.1144 -2.0179
C 1.9582 0.8769 -1.5886
C 1.6652 1.5351 -0.4027
N 2.5880 2.5910 0.0402
O 3.5932 2.7798 -0.6257
O 2.2877 3.2155 1.0462
H -0.7523 3.2538 2.4431
H -3.1416 -0.8849 0.9937
H -2.5909 -0.9891 -0.6853
H -1.2778 -2.6055 1.6282
H -1.1658 -5.0086 -0.6409
H -0.6888 -1.2356 -1.6272
H 1.3004 -0.6442 -2.9358
H 2.8424 1.1487 -2.1410